Proton affinities (computed, gas phase, 298.15 K, ±1.9 kJ/mol)

CS(=O)(=O)C1CCN=N1

| ion formed | atom | proton affinity (kJ/mol) |
| --- | --- | --- |
| CS(=O)(=[OH+])C1CCN=N1 | O | 802.0 |

CS(=O)C1CCN=N1

| ion formed | atom | proton affinity (kJ/mol) |
| --- | --- | --- |
| CS(=[OH+])C1CCN=N1 | O | 869.7 |

N#CC1CCN=N1

| ion formed | atom | proton affinity (kJ/mol) |
| --- | --- | --- |
| [NH+]#CC1CCN=N1 | N | 779.2 |

NC1CCN=N1

| ion formed | atom | proton affinity (kJ/mol) |
| --- | --- | --- |
| [NH3+]C1CCN=N1 | N | 874.7 |

NCC1CCN=N1

| ion formed | atom | proton affinity (kJ/mol) |
| --- | --- | --- |
| [NH3+]CC1CCN=N1 | N | 917.8 |

OB(O)C1CCN=N1

| ion formed | atom | proton affinity (kJ/mol) |
| --- | --- | --- |
| OB([OH2+])C1CCN=N1 | O | 734.8 |